# Acidities (computed, gas phase, 298.15 K, from a machine-learned potential, ±0.02 eV)

## CC#CCC(O)(C#N)SC

| ion formed | atom | deprotonation enthalpy (eV) |
| --- | --- | --- |
| CC#CCC([O-])(C#N)SC | O | 14.734 |

## CC(=O)C(O)(C#N)C[N+](=O)[O-]

| ion formed | atom | deprotonation enthalpy (eV) |
| --- | --- | --- |
| CC(=O)C(O)(C#N)[CH-][N+](=O)[O-] | C | 14.267 |
| [CH2-]C(=O)C(O)(C#N)C[N+](=O)[O-] | C | 14.478 |
| CC(=O)C([O-])(C#N)C[N+](=O)[O-] | O | 14.523 |

## CC(=O)CC(O)(C#N)CC#N

| ion formed | atom | deprotonation enthalpy (eV) |
| --- | --- | --- |
| CC(=O)[CH-]C(O)(C#N)CC#N | C | 14.504 |
| [CH2-]C(=O)CC(O)(C#N)CC#N | C | 14.571 |
| CC(=O)CC([O-])(C#N)CC#N | O | 14.608 |
| CC(=O)CC(O)(C#N)[CH-]C#N | C | 15.205 |